**Calculated enthalpies of homolysis (isolated molecules, 298.15 K, machine-learned potential, ±2 kJ/mol)**

CP(C)c1cccc(OP(=O)(O)O)c1

bond	radicals formed	enthalpy of homolysis (kJ/mol)
C-P	[CH3] + C[P]c1cccc(OP(=O)(O)O)c1	294
C-P	C[P]C + O=P(O)(O)Oc1c[c]ccc1	358
C-O	CP(C)c1c[c]ccc1 + [O]P(=O)(O)O	445
O-P	CP(C)c1cccc([O])c1 + O=[P](O)O	384
O-P	CP(C)c1cccc(O[P](=O)O)c1 + [OH]	517
C-H	[CH2]P(C)c1cccc(OP(=O)(O)O)c1 + [H]	408
C-H	CP(C)c1[c]ccc(OP(=O)(O)O)c1 + [H]	471
C-H	CP(C)c1c[c]cc(OP(=O)(O)O)c1 + [H]	471
C-H	CP(C)c1cc[c]c(OP(=O)(O)O)c1 + [H]	482
O-H	CP(C)c1cccc(OP([O])(=O)O)c1 + [H]	482
C-H	CP(C)c1[c]c(OP(=O)(O)O)ccc1 + [H]	472

CS(=O)c1cccc(OP(=O)(O)O)c1

bond	radicals formed	enthalpy of homolysis (kJ/mol)
C-S	[CH3] + O=[S]c1cccc(OP(=O)(O)O)c1	216
C-S	C[S]=O + O=P(O)(O)Oc1c[c]ccc1	275
C-O	CS(=O)c1c[c]ccc1 + [O]P(=O)(O)O	445
O-P	CS(=O)c1cccc([O])c1 + O=[P](O)O	386
O-P	CS(=O)c1cccc(O[P](=O)O)c1 + [OH]	516
C-H	[CH2]S(=O)c1cccc(OP(=O)(O)O)c1 + [H]	429
C-H	CS(=O)c1[c]ccc(OP(=O)(O)O)c1 + [H]	476
C-H	CS(=O)c1c[c]cc(OP(=O)(O)O)c1 + [H]	472
C-H	CS(=O)c1cc[c]c(OP(=O)(O)O)c1 + [H]	483
O-H	CS(=O)c1cccc(OP([O])(=O)O)c1 + [H]	485
C-H	CS(=O)c1[c]c(OP(=O)(O)O)ccc1 + [H]	477

N#CCc1cccc(OP(=O)(O)O)c1

bond	radicals formed	enthalpy of homolysis (kJ/mol)
C-C	[C]#N + [CH2]c1cccc(OP(=O)(O)O)c1	451
C-C	[CH2]C#N + O=P(O)(O)Oc1c[c]ccc1	400
C-O	N#CCc1c[c]ccc1 + [O]P(=O)(O)O	447
O-P	N#CCc1cccc([O])c1 + O=[P](O)O	386
O-P	N#CCc1cccc(O[P](=O)O)c1 + [OH]	516
C-H	N#C[CH]c1cccc(OP(=O)(O)O)c1 + [H]	346
C-H	N#CCc1[c]ccc(OP(=O)(O)O)c1 + [H]	480
C-H	N#CCc1c[c]cc(OP(=O)(O)O)c1 + [H]	474
C-H	N#CCc1cc[c]c(OP(=O)(O)O)c1 + [H]	484
O-H	N#CCc1cccc(OP([O])(=O)O)c1 + [H]	484
C-H	N#CCc1[c]c(OP(=O)(O)O)ccc1 + [H]	478

NC(=O)c1cccc(OP(=O)(O)O)c1

bond	radicals formed	enthalpy of homolysis (kJ/mol)
C-N	[NH2] + O=[C]c1cccc(OP(=O)(O)O)c1	416
C-C	N[C]=O + O=P(O)(O)Oc1c[c]ccc1	424
C-O	NC(=O)c1c[c]ccc1 + [O]P(=O)(O)O	449
O-P	NC(=O)c1cccc([O])c1 + O=[P](O)O	387
O-P	NC(=O)c1cccc(O[P](=O)O)c1 + [OH]	518
N-H	[NH]C(=O)c1cccc(OP(=O)(O)O)c1 + [H]	467
C-H	NC(=O)c1[c]ccc(OP(=O)(O)O)c1 + [H]	471
C-H	NC(=O)c1c[c]cc(OP(=O)(O)O)c1 + [H]	473
C-H	NC(=O)c1cc[c]c(OP(=O)(O)O)c1 + [H]	483
O-H	NC(=O)c1cccc(OP([O])(=O)O)c1 + [H]	488
C-H	NC(=O)c1[c]c(OP(=O)(O)O)ccc1 + [H]	471

NCc1cccc(OP(=O)(O)O)c1

bond	radicals formed	enthalpy of homolysis (kJ/mol)
C-N	[NH2] + [CH2]c1cccc(OP(=O)(O)O)c1	307
C-C	[CH2]N + O=P(O)(O)Oc1c[c]ccc1	400
C-O	NCc1c[c]ccc1 + [O]P(=O)(O)O	446
O-P	NCc1cccc([O])c1 + O=[P](O)O	380
O-P	NCc1cccc(O[P](=O)O)c1 + [OH]	515
N-H	[NH]Cc1cccc(OP(=O)(O)O)c1 + [H]	418
C-H	N[CH]c1cccc(OP(=O)(O)O)c1 + [H]	335
C-H	NCc1[c]ccc(OP(=O)(O)O)c1 + [H]	474
C-H	NCc1c[c]cc(OP(=O)(O)O)c1 + [H]	471
C-H	NCc1cc[c]c(OP(=O)(O)O)c1 + [H]	482
O-H	NCc1cccc(OP([O])(=O)O)c1 + [H]	481
C-H	NCc1[c]c(OP(=O)(O)O)ccc1 + [H]	478

Nc1ccc(-c2cccc(OP(=O)(O)O)c2)cc1

bond	radicals formed	enthalpy of homolysis (kJ/mol)
C-N	[NH2] + O=P(O)(O)Oc1cccc(-c2cc[c]cc2)c1	437
C-C	Nc1cc[c]cc1 + O=P(O)(O)Oc1c[c]ccc1	501
C-O	Nc1ccc(-c2c[c]ccc2)cc1 + [O]P(=O)(O)O	447
O-P	Nc1ccc(-c2cccc([O])c2)cc1 + O=[P](O)O	383
O-P	Nc1ccc(-c2cccc(O[P](=O)O)c2)cc1 + [OH]	515
N-H	[NH]c1ccc(-c2cccc(OP(=O)(O)O)c2)cc1 + [H]	376
C-H	Nc1[c]cc(-c2cccc(OP(=O)(O)O)c2)cc1 + [H]	474
C-H	Nc1c[c]c(-c2cccc(OP(=O)(O)O)c2)cc1 + [H]	470
C-H	Nc1ccc(-c2[c]ccc(OP(=O)(O)O)c2)cc1 + [H]	473
C-H	Nc1ccc(-c2c[c]cc(OP(=O)(O)O)c2)cc1 + [H]	472
C-H	Nc1ccc(-c2cc[c]c(OP(=O)(O)O)c2)cc1 + [H]	483
O-H	Nc1ccc(-c2cccc(OP([O])(=O)O)c2)cc1 + [H]	482
C-H	Nc1ccc(-c2[c]c(OP(=O)(O)O)ccc2)cc1 + [H]	477

Nc1cccc(OP(=O)(O)O)c1

bond	radicals formed	enthalpy of homolysis (kJ/mol)
C-N	[NH2] + O=P(O)(O)Oc1c[c]ccc1	438
C-O	Nc1c[c]ccc1 + [O]P(=O)(O)O	447
O-P	Nc1cccc([O])c1 + O=[P](O)O	381
O-P	Nc1cccc(O[P](=O)O)c1 + [OH]	522
N-H	[NH]c1cccc(OP(=O)(O)O)c1 + [H]	384
C-H	Nc1[c]ccc(OP(=O)(O)O)c1 + [H]	477
C-H	Nc1c[c]cc(OP(=O)(O)O)c1 + [H]	472
C-H	Nc1cc[c]c(OP(=O)(O)O)c1 + [H]	486
O-H	Nc1cccc(OP([O])(=O)O)c1 + [H]	483
C-H	Nc1[c]c(OP(=O)(O)O)ccc1 + [H]	483

O=Cc1cccc(OP(=O)(O)O)c1

bond	radicals formed	enthalpy of homolysis (kJ/mol)
C-C	[CH]=O + O=P(O)(O)Oc1c[c]ccc1	414
C-O	O=Cc1c[c]ccc1 + [O]P(=O)(O)O	445
O-P	[O]c1cccc(C=O)c1 + O=[P](O)O	386
O-P	O=Cc1cccc(O[P](=O)O)c1 + [OH]	516
C-H	O=[C]c1cccc(OP(=O)(O)O)c1 + [H]	382
C-H	O=Cc1[c]ccc(OP(=O)(O)O)c1 + [H]	483
C-H	O=Cc1c[c]cc(OP(=O)(O)O)c1 + [H]	473
C-H	O=Cc1cc[c]c(OP(=O)(O)O)c1 + [H]	482
O-H	[O]P(=O)(O)Oc1cccc(C=O)c1 + [H]	484
C-H	O=Cc1[c]c(OP(=O)(O)O)ccc1 + [H]	484